## Computed isomers of C6H10O3S (gas phase, 298.15 K, machine-learned potential, ±1.9 kJ/mol)

isomer,enthalpy above the lowest of these (kJ/mol)
CS(=O)(=O)CC#CCCO,0
COCC#CCS(C)(=O)=O,62